## Tautomeric equilibria (calculated, gas phase, 298.15 K, ±0.6 kcal/mol)

tautomer A	tautomer B	ΔH (A to B) (kcal/mol)	ΔG (A to B) (kcal/mol)
C=Cc1ccc2nc(C(N)=O)[nH]c2c1	C=Cc1ccc2c(c1)=NC(C(N)=O)N=2	37.1	37.0
C=Cc1ccc2nc(C(N)=O)[nH]c2c1	C=Cc1ccc2[nH]c(C(=N)O)nc2c1	12.2	12.7
C=Cc1ccc2nc(C(N)=O)[nH]c2c1	C=Cc1ccc2c(c1)=NC(=C(N)O)N=2	23.2	23.7
C=Cc1ccc2nc(C(N)=O)[nH]c2c1	C=Cc1ccc2c(c1)=NC(C(=N)O)N=2	49.4	49.6
C=Cc1ccc2nc(C)[nH]c2c1	CC=c1ccc2c(c1)N=C(C)N=2	20.3	20.2
C=Cc1ccc2nc(C)[nH]c2c1	C=Cc1ccc2c(c1)NC(=C)N2	20.2	19.4
C=Cc1ccc2nc(C)[nH]c2c1	C=Cc1ccc2[nH]c(C)nc2c1	0.1	0.1
C=Cc1ccc2nc(C)[nH]c2c1	C=c1nc2ccc(=CC)cc2[nH]1	26.5	26.2